# Enthalpies of homolysis, computed (gas phase, 298.15 K, machine-learned potential, ±0.4 kcal/mol)

## CBCC#N

bond: radicals formed | enthalpy of homolysis (kcal/mol)
- C-B: methyl radical, [CH3] + [BH]CC#N | 108.0
- C-B: [BH]C + [CH2]C#N | 98.7
- C-C: [CH2]BC + [C]#N | 115.7
- C-H: [CH2]BCC#N + hydrogen atom, [H] | 94.8
- B-H: C[B]CC#N + hydrogen atom, [H] | 104.9
- C-H: CB[CH]C#N + hydrogen atom, [H] | 89.2

## C=C(OC)C1CC1

- C-O: C=[C]C1CC1 + methoxy radical, C[O] | 99.0
- C-O: C=C([O])C1CC1 + methyl radical, [CH3] | 59.7
- C-C: C=[C]OC + [CH]1CC1 | 110.8
- C-H: [CH]=C(OC)C1CC1 + hydrogen atom, [H] | 113.1
- C-H: [CH2]OC(=C)C1CC1 + hydrogen atom, [H] | 98.4
- C-H: C=C(OC)[C]1CC1 + hydrogen atom, [H] | 99.1
- C-H: C=C(OC)C1[CH]C1 + hydrogen atom, [H] | 108.7

## O=C1CC(C(F)F)N1

- C-C: O=C1C[CH]N1 + F[CH]F | 93.6
- C-F: O=C1CC([CH]F)N1 + fluorine atom, [F] | 120.8
- C-H: O=C1[CH]C(C(F)F)N1 + hydrogen atom, [H] | 101.7
- C-H: O=C1C[C](C(F)F)N1 + hydrogen atom, [H] | 98.8
- C-H: O=C1CC([C](F)F)N1 + hydrogen atom, [H] | 102.3
- N-H: O=C1CC(C(F)F)[N]1 + hydrogen atom, [H] | 110.3